## Computed isomers (isolated molecules, 298.15 K, from a machine-learned potential, ±0.4 kcal/mol)

### C8H13BN4O7S

isomer	relative enthalpy (kcal/mol)
CS(=O)(=O)[C@@H]1C[C@H](B(O)O)N[C@H](C(=O)Oc2nnon2)C1	0.0
CS(=O)(=O)[C@H]1C[C@H](B(O)O)N[C@@H](C(=O)Oc2nnon2)C1	1.2
CS(=O)(=O)[C@H]1C[C@@H](B(O)O)N[C@H](C(=O)Oc2nnon2)C1	1.6
CS(=O)(=O)[C@H]1C[C@H](B(O)O)N[C@H](C(=O)Oc2nnon2)C1	2.4

### C8H11NO4

isomer	relative enthalpy (kcal/mol)
CC(C)[C@H]1C(=O)NC(=O)[C@@H]1C(=O)O	0.0
COC(=O)[C@](N)(O)Cc1ccco1	49.6
CC#CCOC(=O)OCNC(C)=O	61.7
C=CCCC(=O)OC(=O)CC(N)=O	30.9
CC(=O)O[C@H]1CC[C@H](C(N)=O)C1=O	17.4
NC(=O)[C@H]1CCC(=O)[C@H](C(=O)O)C1	9.3
COCN[C@H](C(=O)O)c1ccco1	61.4
C=C[C@H](OC/C=C/[C@H]1CO1)[N+](=O)[O-]	168.7